Computed reaction thermochemistry (gas phase, 298.15 K, ±2 kJ/mol)

reaction	type	heat of reaction (kJ/mol)
CS(=O)C=C=O + O (water) → CSC=C=O + OO (hydrogen peroxide)	reverse of the oxidation of the sulfur atom with hydrogen peroxide	212.6
O=C=CSCCl + Cl (hydrogen chloride) → CSC=C=O + ClCl (chlorine)	reverse of the chlorination of a saturated carbon	113.0
C[Si](C)(C=C=O)CCl + Cl (hydrogen chloride) → C[Si](C)(C)C=C=O + ClCl (chlorine)	reverse of the chlorination of a saturated carbon	107.4
CC#N (acetonitrile) + CC=C=O → N#CCC=C=O + C (methane)	reverse of the exchange of groups with methane	4.5
N#CC(Cl)C=C=O + Cl (hydrogen chloride) → N#CCC=C=O + ClCl (chlorine)	reverse of the chlorination of a saturated carbon	98.0
NC(=O)CC=C=O → N#CCC=C=O + O (water)	reverse of the addition of water to the C≡N bond	78.3
C#N (hydrogen cyanide) + CCC=C=O → N#CCC=C=O + C (methane)	reverse of the exchange of groups with methane	-28.4